**Computed conformers (isolated molecules, atoms numbered as in the SMILES, hydrogens last, from a machine-learned potential, ±0.004 eV)**

C#C[C@@](N)(O)Cc1ccc(C)cc1:

conformer  shape                                                                     ΔE (eV)
1          C2-C3-N4-H15 57°; C2-C3-O5-H17 63°; C2-C3-C6-C7 -67°; C3-C6-C7-C8 90°     0.000
2          C2-C3-N4-H15 -162°; C2-C3-O5-H17 -78°; C2-C3-C6-C7 172°; C3-C6-C7-C8 79°  0.025
3          C2-C3-N4-H15 55°; C2-C3-O5-H17 -53°; C2-C3-C6-C7 175°; C3-C6-C7-C8 82°    0.026
4          C2-C3-N4-H15 -70°; C2-C3-O5-H17 -164°; C2-C3-C6-C7 66°; C3-C6-C7-C8 93°   0.029
5          C2-C3-N4-H15 -170°; C2-C3-O5-H17 -68°; C2-C3-C6-C7 65°; C3-C6-C7-C8 93°   0.040

C#CC[C@@](N)(O)C1CCC1:

conformer  shape                                                                      ΔE (eV)
1          C2-C3-C4-N5 -64°; C3-C4-N5-H14 51°; C3-C4-O6-H16 -57°; C3-C4-C7-C8 169°    0.000
2          C2-C3-C4-N5 -175°; C3-C4-N5-H14 176°; C3-C4-O6-H16 56°; C3-C4-C7-C8 169°   0.028
3          C2-C3-C4-N5 -49°; C3-C4-N5-H14 -78°; C3-C4-O6-H16 -155°; C3-C4-C7-C8 -63°  0.060
4          C2-C3-C4-N5 59°; C3-C4-N5-H14 -71°; C3-C4-O6-H16 -164°; C3-C4-C7-C8 -169°  0.080
5          C2-C3-C4-N5 -163°; C3-C4-N5-H14 67°; C3-C4-O6-H16 51°; C3-C4-C7-C8 61°     0.107

C#CC[C@@](N)(O)CC#CC:

conformer  shape                                                                      ΔE (eV)
1          C2-C3-C4-N5 -58°; C3-C4-N5-H14 173°; C3-C4-O6-H16 71°; C3-C4-C7-C8 -66°    0.000
2          C2-C3-C4-N5 -65°; C3-C4-N5-H14 179°; C3-C4-O6-H16 -57°; C3-C4-C7-C8 175°   0.006
3          C2-C3-C4-N5 -65°; C3-C4-N5-H14 173°; C3-C4-O6-H16 -55°; C3-C4-C7-C8 56°    0.010
4          C2-C3-C4-N5 -175°; C3-C4-N5-H14 -175°; C3-C4-O6-H16 54°; C3-C4-C7-C8 177°  0.011
5          C2-C3-C4-N5 -173°; C3-C4-N5-H14 65°; C3-C4-O6-H16 50°; C3-C4-C7-C8 57°     0.031